Computed reaction thermochemistry (isolated molecules, 298.15 K, ±4 kJ/mol):

reaction	type	ΔH (kJ/mol)	ΔG (kJ/mol)
CN(C)c1cc2ccc(C#N)cc2o1 + ClCl → CN(C)c1cc2ccc(C#N)c(Cl)c2o1 + Cl	chlorination of the aromatic ring	-109.9	-108.0
CN(C)c1cc2ccc(C(=O)O)cc2o1 → CN(C)c1cc2ccccc2o1 + O=C=O	loss of carbon dioxide	-10.5	-55.2
CN(C)c1cc2ccc(C(F)(F)F)cc2o1 + ClCl → CN(C)c1cc2c(Cl)cc(C(F)(F)F)cc2o1 + Cl	chlorination of the aromatic ring	-122.6	-120.6
CN(C)c1cc2ccc(C(N)=O)cc2o1 + C → Cc1ccc2cc(N(C)C)oc2c1 + NC=O	exchange of groups with methane	41.0	27.7
CN(C)c1cc2ccc(C=O)cc2o1 + O[N+](=O)[O-] → CN(C)c1cc2c([N+](=O)[O-])cc(C=O)cc2o1 + O	nitration of the aromatic ring with nitric acid	-131.3	-126.2
CN(C)c1cc2ccc(F)cc2o1 + ClCl → CN(CCl)c1cc2ccc(F)cc2o1 + Cl	chlorination of a saturated carbon	-134.7	-130.8
CN(C)c1cc2ccc(S(C)(=O)=O)cc2o1 + ClCl → CN(C)c1oc2cc(S(C)(=O)=O)ccc2c1Cl + Cl	chlorination of the aromatic ring	-98.0	-96.8
CN(C)c1cc2ccc(S)cc2o1 + ClCl → CN(C)c1cc2ccc(S)c(Cl)c2o1 + Cl	chlorination of the aromatic ring	-117.7	-114.9